Tautomeric equilibria, calculated (gas phase, 298.15 K, machine-learned potential, ±3 kJ/mol)

tautomer A	tautomer B	ΔH (A to B) (kJ/mol)	ΔG (A to B) (kJ/mol)	B at equilibrium (%)
CC(=O)c1cc([Si](C)(C)C)on1	C=C(O)c1cc([Si](C)(C)C)on1	40	44	<1
CC(=O)Oc1cc(-c2ccccc2)[nH]n1	C=C(O)Oc1cc(-c2ccccc2)n[nH]1	116	118	<1
CC(=O)Oc1cc(-c2ccccc2)[nH]n1	C=C(O)Oc1cc(-c2ccccc2)[nH]n1	97	101	<1
CC(=O)Oc1cc(-c2ccccc2)[nH]n1	CC(=O)Oc1cc(-c2ccccc2)n[nH]1	1	2	30
O=C(Br)CC1CO1	OC(Br)=CC1CO1	63	67	<1